**Conformers of O=CCNC(=O)OCC(F)(F)F, computed (isolated molecules, atoms numbered as in the SMILES, hydrogens last, ±0.1 kcal/mol)**

| conformer | shape | ΔE (kcal/mol) |
| --- | --- | --- |
| 1 | O1-C2-C3-N4 0°; C2-C3-N4-C5 -175°; C3-N4-C5-O6 -1°; N4-C5-O7-C8 176°; C5-O7-C8-C9 -103° | 0.00 |
| 2 | O1-C2-C3-N4 0°; C2-C3-N4-C5 -180°; C3-N4-C5-O6 -1°; N4-C5-O7-C8 180°; C5-O7-C8-C9 -180° | 0.21 |
| 3 | O1-C2-C3-N4 4°; C2-C3-N4-C5 81°; C3-N4-C5-O6 16°; N4-C5-O7-C8 -174°; C5-O7-C8-C9 104° | 1.07 |
| 4 | O1-C2-C3-N4 3°; C2-C3-N4-C5 92°; C3-N4-C5-O6 16°; N4-C5-O7-C8 -179°; C5-O7-C8-C9 178° | 1.26 |
| 5 | O1-C2-C3-N4 0°; C2-C3-N4-C5 178°; C3-N4-C5-O6 -177°; N4-C5-O7-C8 -175°; C5-O7-C8-C9 107° | 1.49 |